Effects of one substituent, computed (gas phase, 298.15 K, ±2 kJ/mol)

**Deprotonation enthalpy**

substituent: molecule; product; deprotonation enthalpy (kJ/mol)
nitro: CC(C)CNC(=O)C(N)[N+](=O)[O-]; CC(C)CNC(=O)[C-](N)[N+](=O)[O-]; 1395
acetyl: CC(=O)C(N)C(=O)NCC(C)C; CC(=O)[C-](N)C(=O)NCC(C)C; 1438
methylsulfonyl: CC(C)CNC(=O)C(N)S(C)(=O)=O; CC(C)CNC(=O)[C-](N)S(C)(=O)=O; 1456
carbamoyl: CC(C)CNC(=O)C(N)C(N)=O; CC(C)CNC(=O)[C-](N)C(N)=O; 1468
ethynyl: C#CC(N)C(=O)NCC(C)C; C#C[C-](N)C(=O)NCC(C)C; 1486
vinyl: C=CC(N)C(=O)NCC(C)C; C=C[C-](N)C(=O)NCC(C)C; 1497
phenyl: CC(C)CNC(=O)C(N)c1ccccc1; CC(C)CNC(=O)[C-](N)c1ccccc1; 1509
methylthio: CSC(N)C(=O)NCC(C)C; CS[C-](N)C(=O)NCC(C)C; 1529
benzyl: CC(C)CNC(=O)C(N)Cc1ccccc1; CC(C)CNC(=O)[C-](N)Cc1ccccc1; 1558
acetoxy: CC(=O)OC(N)C(=O)NCC(C)C; CC(=O)O[C-](N)C(=O)NCC(C)C; 1561
isopropyl: CC(C)CNC(=O)C(N)C(C)C; CC(C)CNC(=O)[C-](N)C(C)C; 1574
cyclopropyl: CC(C)CNC(=O)C(N)C1CC1; CC(C)CNC(=O)[C-](N)C1CC1; 1574
aminomethyl: CC(C)CNC(=O)C(N)CN; CC(C)CNC(=O)[C-](N)CN; 1575
dimethylamino: CC(C)CNC(=O)C(N)N(C)C; CC(C)CNC(=O)[C-](N)N(C)C; 1577
H: CC(C)CNC(=O)CN; CC(C)CNC(=O)[CH-]N; 1577
ethyl: CCC(N)C(=O)NCC(C)C; CC[C-](N)C(=O)NCC(C)C; 1578
amino: CC(C)CNC(=O)C(N)N; CC(C)CNC(=O)[C-](N)N; 1582
methyl: CC(C)CNC(=O)C(C)N; C[C-](N)C(=O)NCC(C)C; 1583
methoxy: COC(N)C(=O)NCC(C)C; CO[C-](N)C(=O)NCC(C)C; 1585
fluoro: CC(C)CNC(=O)C(N)F; CC(C)CNC(=O)[C-](N)F; 1587

**Hydration of the carbonyl group with O**

substituent: molecule; product; reaction enthalpy (kJ/mol)
carbamoyl: NC(=O)CC(=O)C(O)S; NC(=O)CC(O)(O)C(O)S; -52
trifluoromethoxy: O=C(COC(F)(F)F)C(O)S; OC(S)C(O)(O)COC(F)(F)F; -37
chloromethyl: O=C(CCCl)C(O)S; OC(S)C(O)(O)CCCl; -33
phenyl: O=C(Cc1ccccc1)C(O)S; OC(S)C(O)(O)Cc1ccccc1; -31
H: CC(=O)C(O)S; CC(O)(O)C(O)S; -29
methyl: CCC(=O)C(O)S; CCC(O)(O)C(O)S; -26
silyl: O=C(C[SiH3])C(O)S; OC(S)C(O)(O)C[SiH3]; -22

**Hydrolysis of the C(=O)-N bond with O**

substituent: molecule; product; reaction enthalpy (kJ/mol)
chloro: O=C(NCCl)OCC(F)(F)F; NCCl + O=C(O)OCC(F)(F)F; 17
bromo: O=C(NCBr)OCC(F)(F)F; NCBr + O=C(O)OCC(F)(F)F; 22
cyano: N#CCNC(=O)OCC(F)(F)F; N#CCN + O=C(O)OCC(F)(F)F; 26
trifluoromethyl: O=C(NCC(F)(F)F)OCC(F)(F)F; NCC(F)(F)F + O=C(O)OCC(F)(F)F; 28
ethynyl: C#CCNC(=O)OCC(F)(F)F; C#CCN + O=C(O)OCC(F)(F)F; 33
acetoxy: CC(=O)OCNC(=O)OCC(F)(F)F; CC(=O)OCN + O=C(O)OCC(F)(F)F; 37
mercapto: O=C(NCS)OCC(F)(F)F; NCS + O=C(O)OCC(F)(F)F; 37
methoxycarbonyl: COC(=O)CNC(=O)OCC(F)(F)F; COC(=O)CN + O=C(O)OCC(F)(F)F; 39
hydroxymethyl: O=C(NCCO)OCC(F)(F)F; NCCO + O=C(O)OCC(F)(F)F; 39
hydroxy: O=C(NCO)OCC(F)(F)F; NCO + O=C(O)OCC(F)(F)F; 39
formyl: O=CCNC(=O)OCC(F)(F)F; NCC=O + O=C(O)OCC(F)(F)F; 40
methylthio: CSCNC(=O)OCC(F)(F)F; CSCN + O=C(O)OCC(F)(F)F; 41
vinyl: C=CCNC(=O)OCC(F)(F)F; C=CCN + O=C(O)OCC(F)(F)F; 41
acetyl: CC(=O)CNC(=O)OCC(F)(F)F; CC(=O)CN + O=C(O)OCC(F)(F)F; 43
H: CNC(=O)OCC(F)(F)F; CN + O=C(O)OCC(F)(F)F; 43
phenyl: O=C(NCc1ccccc1)OCC(F)(F)F; NCc1ccccc1 + O=C(O)OCC(F)(F)F; 44
methyl: CCNC(=O)OCC(F)(F)F; CCN + O=C(O)OCC(F)(F)F; 45
aminomethyl: NCCNC(=O)OCC(F)(F)F; NCCN + O=C(O)OCC(F)(F)F; 47
benzyl: O=C(NCCc1ccccc1)OCC(F)(F)F; NCCc1ccccc1 + O=C(O)OCC(F)(F)F; 48
tert-butyl: CC(C)(C)CNC(=O)OCC(F)(F)F; CC(C)(C)CN + O=C(O)OCC(F)(F)F; 49